# Tautomeric equilibria (calculated, gas phase, 298.15 K, machine-learned potential, ±3 kJ/mol)

tautomer A,tautomer B,ΔH (A to B) (kJ/mol),ΔG (A to B) (kJ/mol)
COc1ccc(C=CC(=O)Cc2ccco2)cc1,COc1ccc(C=CC(O)=Cc2ccco2)cc1,5.8,8.6